Computed tautomers (gas phase, 298.15 K, ±0.016 eV):

tautomer A,tautomer B,ΔH (A to B) (eV),ΔG (A to B) (eV)
CSc1nc2ccc(F)cc2[nH]1,CSc1nc2cc(F)ccc2[nH]1,0.001,-0.001
NC(=O)CC=CCS,N=C(O)CC=CCS,0.479,0.497
NC(=O)CC=CCS,NC(O)=CC=CCS,0.801,0.819